## Computed conformers of C1CO[C@@H]2COCN[C@@H]2C1 (isolated molecules, atoms numbered as in the SMILES, hydrogens last, from a machine-learned potential, ±0.4 kJ/mol)

conformer: shape | relative energy (kJ/mol)
- 1: differs in other angles | 0.0
- 2: differs in other angles | 8.6
- 3: differs in other angles | 16.9
- 4: differs in other angles | 21.6